## Interaction energies (computed, gas phase, molecules kept rigid in the shapes that they have in contact, zero with the same shapes far apart, from a machine-learned potential, ±0.1 kcal/mol)

### C=C/C=N/CO and methylamine, CN, H···N

distance (Å): interaction energy (kcal/mol)
1.51: -3.4
1.71: -8.5
1.91: -9.6
2.11: -9.0
2.31: -7.8
2.61: -5.7
2.91: -4.0
3.41: -2.2
3.91: -1.1
4.91: -0.3
5.91: -0.1
7.91: 0.0

### CSC[P@@H]SC and chloroform, ClC(Cl)Cl, S···Cl

3.30: -4.0
3.50: -5.5
3.70: -5.8
3.90: -5.6
4.10: -5.1
4.40: -4.2
4.70: -3.4
5.20: -2.3
5.70: -1.6
6.70: -0.7
7.70: -0.3
9.70: -0.1